Calculated geometry and vibrations (isolated molecules, Å, at the energy minimum):

N[C@H](O)/C=C/C(F)(F)F, C4H6F3NO

Vibrational wavenumbers, cm⁻¹: 38, 104, 119, 149, 238, 255, 341, 361, 401, 472, 495, 551, 582, 627, 709, 818, 859, 884, 917, 1004, 1093, 1125, 1172, 1177, 1212, 1219, 1299, 1321, 1354, 1392, 1468, 1664, 1747, 3027, 3209, 3225, 3512, 3606, 3853
Zero-point energy: 68.0 kcal/mol
Entropy at 298.15 K (vibrations below 60 cm^-1 counted as 60): 397.5 J/(mol K)
Rotational constants (GHz): 3.373, 0.767, 0.721

15
C4H6F3NO
C -0.054 0.209 2.498
C -0.196 0.485 0.049
H 0.604 1.093 -1.815
N -1.002 -0.140 -2.109
F 0.989 0.626 3.230
O 1.182 -0.829 -1.344
H -0.981 1.218 0.170
H 1.516 -0.942 -2.235
C 0.187 0.185 -1.368
H -0.809 -0.243 -3.095
H 1.143 -0.836 1.002
C 0.360 -0.101 1.102
F -0.992 1.157 2.572
F -0.542 -0.879 3.112
H -1.405 -1.003 -1.768

N[C@H](O)/C=C\CCO, C5H11NO2

Vibrational wavenumbers, cm⁻¹: 50, 105, 143, 178, 217, 257, 300, 330, 405, 438, 484, 556, 581, 618, 764, 863, 884, 900, 974, 994, 1013, 1050, 1098, 1105, 1146, 1179, 1238, 1257, 1285, 1314, 1338, 1362, 1391, 1421, 1448, 1488, 1492, 1527, 1671, 1716, 3017, 3037, 3050, 3065, 3105, 3142, 3165, 3500, 3586, 3715, 3861
Zero-point energy: 104.1 kcal/mol
Entropy at 298.15 K (vibrations below 60 cm^-1 counted as 60): 391.4 J/(mol K)
Rotational constants (GHz): 3.515, 1.270, 1.032

19
C5H11NO2
C -0.950 -0.244 -0.960
H 0.473 -2.501 -1.400
H 0.434 -3.152 0.251
H 2.368 -1.905 -0.244
H -0.775 -1.116 1.000
H 1.555 0.492 0.399
O 1.570 -1.438 0.005
C -0.811 -1.423 -0.044
C -0.646 1.021 -0.666
C 0.438 -2.234 -0.340
O 1.333 1.403 0.636
N -0.492 2.855 0.880
H -1.293 -0.467 -1.965
H -0.751 1.781 -1.432
H -0.485 0.898 1.470
H -0.109 3.169 1.762
H -0.092 3.447 0.162
H -1.673 -2.083 -0.160
C -0.092 1.498 0.646

N[C@H](O)/C=C/[N+](=O)[O-], C3H6N2O3

Vibrational wavenumbers, cm⁻¹: 46, 123, 151, 160, 245, 285, 353, 411, 495, 548, 599, 722, 769, 811, 878, 914, 984, 991, 1106, 1130, 1201, 1212, 1272, 1296, 1389, 1395, 1467, 1593, 1666, 1720, 3030, 3220, 3279, 3515, 3610, 3852
Zero-point energy: 66.4 kcal/mol
Entropy at 298.15 K (vibrations below 60 cm^-1 counted as 60): 377.2 J/(mol K)
Rotational constants (GHz): 5.030, 1.012, 0.883

14
C3H6N2O3
N -1.612 1.410 0.145
H -2.149 1.931 0.824
H 1.840 -0.358 0.286
H -0.165 1.270 2.365
C -0.222 -0.472 -0.306
C 1.078 -0.713 -0.385
O 2.826 -1.648 -1.498
C -0.831 0.376 0.767
O 0.222 0.828 1.607
H -1.522 -0.244 1.345
H -1.014 2.053 -0.358
N 1.608 -1.526 -1.472
O 0.835 -2.027 -2.275
H -0.893 -0.880 -1.047

N[C@H](O)/C=C/c1ccc([N+](=O)[O-])cc1, C9H10N2O3

Vibrational wavenumbers, cm⁻¹: 23, 50, 56, 79, 113, 156, 204, 233, 250, 320, 332, 354, 417, 420, 484, 491, 514, 537, 606, 642, 695, 703, 762, 820, 842, 844, 847, 879, 892, 913, 984, 996, 1006, 1033, 1092, 1121, 1130, 1134, 1199, 1208, 1210, 1232, 1306, 1323, 1344, 1353, 1385, 1393, 1439, 1467, 1536, 1580, 1646, 1650, 1662, 1713, 3020, 3181, 3187, 3191, 3202, 3235, 3235, 3508, 3602, 3850
Zero-point energy: 117.0 kcal/mol
Entropy at 298.15 K (vibrations below 60 cm^-1 counted as 60): 478.9 J/(mol K)
Rotational constants (GHz): 2.594, 0.241, 0.222

24
C9H10N2O3
O 1.788 1.685 -2.892
C -0.701 0.714 2.810
C 0.501 0.662 -0.745
H -0.654 -1.767 -0.157
H 2.059 -0.299 -4.718
C 0.354 0.067 -1.932
C -0.119 1.078 1.604
H -1.700 -2.422 1.988
H -0.722 1.382 3.657
C -1.259 -1.446 1.858
H 2.477 -0.824 -3.221
H -0.248 -0.824 -2.051
H 2.085 2.071 -3.718
N -1.882 -0.945 4.183
H 0.202 0.843 -3.902
C -0.107 0.207 0.511
N 1.699 -0.547 -3.807
C -0.677 -1.064 0.662
C -1.266 -0.545 2.914
O -1.889 -0.128 5.093
O -2.353 -2.071 4.255
C 0.989 0.549 -3.201
H 0.328 2.058 1.503
H 1.093 1.566 -0.693